Deprotonation enthalpies, computed (gas phase, 298.15 K, machine-learned potential, ±2 kJ/mol)

CC(=O)OC(CC1CCC1)C(C)(C)C

ion formed	atom	deprotonation enthalpy (kJ/mol)
[CH2-]C(=O)OC(CC1CCC1)C(C)(C)C	C	1540

CC(=O)OC(CC1CCC1)C1CC1

ion formed	atom	deprotonation enthalpy (kJ/mol)
[CH2-]C(=O)OC(CC1CCC1)C1CC1	C	1546

CC(=O)OC(CC=O)C(C)(C)C

ion formed	atom	deprotonation enthalpy (kJ/mol)
CC(=O)OC([CH-]C=O)C(C)(C)C	C	1466
[CH2-]C(=O)OC(CC=O)C(C)(C)C	C	1521

CC(=O)OC(CCF)C(F)F

ion formed	atom	deprotonation enthalpy (kJ/mol)
[CH2-]C(=O)OC(CCF)C(F)F	C	1503

CC(=O)OC(CCN)N(C)C

ion formed	atom	deprotonation enthalpy (kJ/mol)
[CH2-]C(=O)OC(CCN)N(C)C	C	1534
CC(=O)OC(CC[NH-])N(C)C	N	1617

CC(=O)OC(CCO)C(F)F

ion formed	atom	deprotonation enthalpy (kJ/mol)
[CH2-]C(=O)OC(CCO)C(F)F	C	1506
CC(=O)OC(CC[O-])C(F)F	O	1530